Reaction enthalpies from bond strengths (calculated, gas phase, 298.15 K, bond dissociation enthalpies in kJ/mol, from a machine-learned potential, ±2 kJ/mol)

CN(C)N1CC(C(N)=O)CC1=O + hydrogen chloride (Cl) → CN(CCl)N1CC(C(N)=O)CC1=O + hydrogen ([H][H]): ΔH 56.4 kJ/mol
  broken: C-H in CN(C)N1CC(C(N)=O)CC1=O 399.7, Cl-H in hydrogen chloride (Cl) 431.1
  formed: C-Cl in CN(CCl)N1CC(C(N)=O)CC1=O 339.0, H-H in hydrogen ([H][H]) 435.4